## Computed geometry and vibrations of O=C(Nc1ccccc1)Nc1n[nH]c2cnncc12, C12H10N6O (isolated molecules, Å, at the energy minimum)

Vibrational wavenumbers, cm⁻¹: 19, 29, 68, 72, 82, 155, 168, 200, 206, 253, 292, 345, 384, 402, 413, 426, 441, 484, 515, 528, 591, 606, 624, 653, 656, 691, 706, 716, 755, 767, 794, 804, 848, 854, 900, 904, 921, 938, 946, 981, 984, 1005, 1010, 1022, 1053, 1106, 1117, 1173, 1186, 1200, 1228, 1280, 1288, 1299, 1307, 1330, 1350, 1361, 1387, 1464, 1484, 1489, 1518, 1537, 1596, 1616, 1623, 1642, 1655, 1668, 1780, 3169, 3179, 3187, 3190, 3196, 3210, 3254, 3508, 3646, 3698
Zero-point energy: 575.0 kJ/mol
Entropy at 298.15 K (vibrations below 60 cm^-1 counted as 60): 516.2 J/(mol K)
Rotational constants (GHz): 1.269, 0.161, 0.143

29
O=C(Nc1ccccc1)Nc1n[nH]c2cnncc12 C12H10N6O
H 2.137 1.087 1.719
H -3.176 -2.624 -2.262
C -1.385 -4.965 0.106
C 1.566 4.567 0.181
C 1.000 2.235 0.305
C -0.720 0.996 -0.970
C 1.979 2.067 1.288
N -2.977 -4.510 -1.534
H 3.131 5.246 1.486
C -1.610 -2.727 -0.744
C -2.625 -3.238 -1.562
H 1.399 5.541 -0.257
C 2.742 3.144 1.711
H 0.038 3.627 -1.012
H -0.944 -5.720 0.741
C -0.964 -1.475 -0.496
N -2.350 -5.370 -0.694
H 0.604 -3.240 1.491
H 0.530 0.228 0.421
C 2.539 4.405 1.158
N -1.264 -0.288 -1.119
H -2.005 -0.300 -1.799
N -0.028 -1.611 0.424
C -0.973 -3.622 0.112
N -0.040 -2.926 0.790
N 0.278 1.084 -0.055
O -1.168 1.899 -1.647
C 0.792 3.495 -0.255
H 3.495 2.996 2.472